**Effects of one substituent (calculated, gas phase, 298.15 K, ±2 kJ/mol)**

**Bond dissociation enthalpy**

substituent: molecule; product; bond dissociation enthalpy (kJ/mol)
- phenyl: CN(C)C(=O)Cc1ccccc1; CN(C)[C]=O + [CH2]c1ccccc1; 305
- formyl: CN(C)C(=O)CC=O; CN(C)[C]=O + [CH2]C=O; 323
- mercapto: CN(C)C(=O)CS; CN(C)[C]=O + [CH2]S; 326
- acetamido: CC(=O)NCC(=O)N(C)C; [CH2]NC(C)=O + CN(C)[C]=O; 339
- trifluoromethoxy: CN(C)C(=O)COC(F)(F)F; CN(C)[C]=O + [CH2]OC(F)(F)F; 344
- silyl: CN(C)C(=O)C[SiH3]; CN(C)[C]=O + [CH2][SiH3]; 351
- methoxymethyl: COCCC(=O)N(C)C; [CH2]COC + CN(C)[C]=O; 360
- aminomethyl: CN(C)C(=O)CCN; CN(C)[C]=O + [CH2]CN; 365

**Hydrolysis of the C(=O)-N bond with O**

substituent: molecule; product; reaction enthalpy (kJ/mol)
- trifluoromethyl: CC(C)C(N)C(=O)NCC(F)(F)F; CC(C)C(N)C(=O)O + NCC(F)(F)F; 27
- methoxy: COCNC(=O)C(N)C(C)C; CC(C)C(N)C(=O)O + COCN; 27
- nitro: CC(C)C(N)C(=O)NC[N+](=O)[O-]; CC(C)C(N)C(=O)O + NC[N+](=O)[O-]; 30
- carboxy: CC(C)C(N)C(=O)NCC(=O)O; CC(C)C(N)C(=O)O + NCC(=O)O; 32
- methylthio: CSCNC(=O)C(N)C(C)C; CC(C)C(N)C(=O)O + CSCN; 33
- hydroxy: CC(C)C(N)C(=O)NCO; CC(C)C(N)C(=O)O + NCO; 34
- benzyl: CC(C)C(N)C(=O)NCCc1ccccc1; CC(C)C(N)C(=O)O + NCCc1ccccc1; 36
- amino: CC(C)C(N)C(=O)NCN; CC(C)C(N)C(=O)O + NCN; 36